## Reaction energies (calculated, gas phase, 298.15 K, ±2 to 5 kJ/mol)

{"reaction": "CC(=O)NC=C(C)C + hydrogen, [H][H] = CC(=O)NCC(C)C", "type": "hydrogenation of the C=C bond", "heat_of_reaction_kj_per_mol": -105, "delta_g_kj_per_mol": -66, "log10_k": 11.6}
{"reaction": "CC(=O)NC=C(C)C + hydrogen chloride, Cl = CC(=O)NC(Cl)C(C)C", "type": "addition of hydrogen chloride to the C=C bond", "heat_of_reaction_kj_per_mol": -51, "delta_g_kj_per_mol": -3, "log10_k": 0.6}
{"reaction": "CC(=O)NC=C(C)C + 1,3-butadiene, C=CC=C = CC(=O)NC1CC=CCC1(C)C", "type": "Diels-Alder reaction with 1,3-butadiene", "heat_of_reaction_kj_per_mol": -159, "delta_g_kj_per_mol": -91, "log10_k": 15.9}
{"reaction": "CC(=O)NC=C(C)C + water, O = CC(=O)NCC(C)(C)O", "type": "addition of water to the C=C bond", "heat_of_reaction_kj_per_mol": -49, "delta_g_kj_per_mol": 5, "log10_k": -0.9}
{"reaction": "C=Cc1cnc(OCC)nc1CCc1cc(C#N)nnc1C + water, O = CCOc1ncc(CCO)c(CCc2cc(C#N)nnc2C)n1", "type": "addition of water to the C=C bond", "heat_of_reaction_kj_per_mol": -25, "delta_g_kj_per_mol": 19, "log10_k": -3.3}
{"reaction": "C=Cc1cnc(OCC)nc1CCc1cc(C#N)nnc1C + chlorine, ClCl = C=Cc1cnc(OCC)nc1CCc1cc(C#N)nnc1CCl + hydrogen chloride, Cl", "type": "chlorination of a saturated carbon", "heat_of_reaction_kj_per_mol": -109, "delta_g_kj_per_mol": -106, "log10_k": 18.6}
{"reaction": "C=Cc1cnc(OCC)nc1CCc1cc(C#N)nnc1C + chlorine, ClCl = C=Cc1cnc(OCC)nc1CCc1c(C)nnc(C#N)c1Cl + hydrogen chloride, Cl", "type": "chlorination of the aromatic ring", "heat_of_reaction_kj_per_mol": -118, "delta_g_kj_per_mol": -114, "log10_k": 20.0}
{"reaction": "C=Cc1cnc(OCC)nc1CCc1cc(C#N)nnc1C + hydrogen chloride, Cl = CCOc1ncc(CCCl)c(CCc2cc(C#N)nnc2C)n1", "type": "addition of hydrogen chloride to the C=C bond", "heat_of_reaction_kj_per_mol": -51, "delta_g_kj_per_mol": -7, "log10_k": 1.2}
{"reaction": "CC(C)(C)C(O)CCF + chlorine, ClCl = CC(C)(CCl)C(O)CCF + hydrogen chloride, Cl", "type": "chlorination of a saturated carbon", "heat_of_reaction_kj_per_mol": -121, "delta_g_kj_per_mol": -116, "log10_k": 20.4}
{"reaction": "CC(C)(C)C(O)CCF + chlorine, ClCl = CC(C)(C)C(O)CC(F)Cl + hydrogen chloride, Cl", "type": "chlorination of a saturated carbon", "heat_of_reaction_kj_per_mol": -133, "delta_g_kj_per_mol": -130, "log10_k": 22.7}
{"reaction": "CC(C)(C)C(O)CCF = CC(C)(C)C(=O)CCF + hydrogen, [H][H]", "type": "loss of hydrogen from the alcohol", "heat_of_reaction_kj_per_mol": 62, "delta_g_kj_per_mol": 24, "log10_k": -4.2}
{"reaction": "CC(C)(C)C(O)CCF = CC(C)(C)C=CCF + water, O", "type": "loss of water", "heat_of_reaction_kj_per_mol": 45, "delta_g_kj_per_mol": -3, "log10_k": 0.6}